**Vibrations, computed (isolated molecules, harmonic)**

CS(=O)(=O)c1ccc2ccc(Cl)cc2n1, C10H8ClNO2S

Vibrational wavenumbers, cm⁻¹: 19, 70, 102, 110, 180, 204, 218, 254, 263, 302, 316, 366, 375, 420, 452, 478, 512, 526, 597, 617, 624, 671, 675, 775, 789, 792, 813, 866, 903, 923, 959, 977, 979, 987, 999, 1092, 1131, 1160, 1164, 1198, 1212, 1269, 1308, 1349, 1361, 1375, 1408, 1452, 1452, 1464, 1471, 1531, 1603, 1631, 1658, 3067, 3172, 3187, 3188, 3193, 3218, 3221, 3226
Zero-point energy: 102.7 kcal/mol
Entropy at 298.15 K (vibrations below 60 cm^-1 counted as 60): 473.5 J/(mol K)
Rotational constants (GHz): 1.194, 0.239, 0.208

Nc1ccc(CO/C=C\CC(=O)O)cc1, C11H13NO3

Vibrational wavenumbers, cm⁻¹: 21, 29, 36, 53, 68, 134, 165, 187, 230, 276, 295, 315, 376, 406, 414, 426, 488, 502, 509, 565, 631, 640, 649, 660, 713, 718, 734, 780, 826, 844, 856, 878, 927, 945, 957, 976, 992, 1032, 1047, 1086, 1102, 1146, 1150, 1156, 1201, 1234, 1239, 1273, 1302, 1308, 1310, 1333, 1361, 1394, 1402, 1432, 1462, 1473, 1507, 1561, 1635, 1657, 1675, 1722, 1819, 3016, 3058, 3094, 3110, 3161, 3173, 3174, 3180, 3200, 3222, 3566, 3668, 3776
Zero-point energy: 142.4 kcal/mol
Entropy at 298.15 K (vibrations below 60 cm^-1 counted as 60): 507.4 J/(mol K)
Rotational constants (GHz): 1.150, 0.299, 0.257

COC(=O)[C@H]1[C@H](C)[C@@H](OCC(F)(F)F)S[C@@H]1OCCCl, C11H16ClF3O4S

Vibrational wavenumbers, cm⁻¹: 14, 25, 29, 31, 44, 47, 62, 84, 86, 102, 132, 145, 152, 175, 188, 202, 224, 232, 235, 268, 301, 344, 356, 364, 368, 410, 436, 480, 482, 537, 543, 573, 589, 684, 694, 763, 776, 796, 797, 810, 868, 918, 943, 974, 997, 1027, 1037, 1061, 1066, 1084, 1104, 1144, 1151, 1158, 1184, 1186, 1190, 1202, 1205, 1208, 1213, 1219, 1228, 1274, 1285, 1295, 1312, 1314, 1324, 1330, 1365, 1381, 1402, 1410, 1419, 1446, 1474, 1480, 1496, 1500, 1503, 1506, 1507, 1511, 1524, 1792, 3010, 3014, 3023, 3039, 3053, 3055, 3063, 3068, 3078, 3085, 3103, 3115, 3131, 3152, 3169, 3185
Zero-point energy: 173.2 kcal/mol
Entropy at 298.15 K (vibrations below 60 cm^-1 counted as 60): 662.3 J/(mol K)
Rotational constants (GHz): 0.317, 0.131, 0.097

COC(=O)[C@H]1[C@@H](C)[C@H](OCC(F)(F)F)S[C@H]1OCCCl, C11H16ClF3O4S

Vibrational wavenumbers, cm⁻¹: 18, 27, 34, 36, 44, 58, 67, 101, 116, 120, 128, 150, 158, 166, 184, 197, 216, 236, 265, 282, 311, 335, 348, 364, 389, 423, 447, 506, 534, 543, 559, 588, 602, 677, 688, 761, 784, 792, 810, 820, 838, 867, 947, 961, 990, 999, 1023, 1039, 1067, 1069, 1097, 1113, 1124, 1142, 1157, 1185, 1194, 1201, 1207, 1217, 1220, 1232, 1252, 1275, 1284, 1301, 1311, 1313, 1320, 1322, 1343, 1367, 1380, 1392, 1421, 1440, 1469, 1478, 1496, 1502, 1505, 1508, 1510, 1513, 1524, 1794, 3012, 3024, 3042, 3044, 3052, 3060, 3068, 3070, 3080, 3088, 3102, 3129, 3152, 3152, 3168, 3182
Zero-point energy: 173.3 kcal/mol
Entropy at 298.15 K (vibrations below 60 cm^-1 counted as 60): 653.0 J/(mol K)
Rotational constants (GHz): 0.382, 0.132, 0.108

CC(=O)CCCc1ccncc1, C10H13NO

Vibrational wavenumbers, cm⁻¹: 20, 40, 50, 102, 120, 150, 231, 267, 356, 357, 386, 429, 468, 502, 568, 619, 678, 732, 760, 793, 809, 834, 889, 900, 938, 969, 981, 1004, 1008, 1022, 1062, 1091, 1098, 1114, 1171, 1205, 1214, 1237, 1248, 1273, 1301, 1356, 1374, 1387, 1392, 1414, 1446, 1457, 1474, 1483, 1486, 1505, 1531, 1609, 1649, 1773, 3028, 3042, 3045, 3056, 3067, 3098, 3112, 3120, 3164, 3166, 3168, 3183, 3187
Zero-point energy: 132.6 kcal/mol
Entropy at 298.15 K (vibrations below 60 cm^-1 counted as 60): 450.2 J/(mol K)
Rotational constants (GHz): 1.658, 0.591, 0.509

C[S@](=O)CC(=O)O/N=C\C1CC1, C7H11NO3S

Vibrational wavenumbers, cm⁻¹: 14, 41, 61, 76, 97, 146, 183, 217, 248, 257, 314, 326, 331, 407, 416, 535, 581, 670, 694, 707, 782, 789, 831, 848, 881, 903, 923, 952, 961, 963, 987, 1004, 1058, 1084, 1096, 1143, 1150, 1210, 1214, 1224, 1237, 1292, 1325, 1343, 1406, 1447, 1457, 1468, 1477, 1514, 1699, 1797, 3048, 3089, 3139, 3149, 3153, 3154, 3162, 3168, 3222, 3239, 3252
Zero-point energy: 112.3 kcal/mol
Entropy at 298.15 K (vibrations below 60 cm^-1 counted as 60): 478.4 J/(mol K)
Rotational constants (GHz): 1.257, 0.545, 0.445